Bonds broken and formed, calculated (gas phase, 298.15 K, bond dissociation enthalpies in kcal/mol, ±0.5 kcal/mol)

COC(O)C=CCF + CCl → CC=CC(O)OC + FCCl
Broken: C-C in COC(O)C=CCF 103.1, C-Cl in CCl 83.6
Formed: C-C in CC=CC(O)OC 102.3, C-Cl in FCCl 84.9
ΔH = 186.7 - 187.2 = -0.5 kcal/mol